Enthalpies of isomers (calculated, gas phase, 298.15 K):

C16H21NSi (±3 kJ/mol)

| isomer | relative enthalpy (kJ/mol) |
| --- | --- |
| C[Si](C)(C)[C@@H]1CCC=C[C@H]1c1ccc(C#N)cc1 | 41.9 |
| CN(c1ccccc1)c1ccccc1[Si](C)(C)C | 16.5 |
| C[Si](C)(C)c1ccc(CNc2ccccc2)cc1 | 2.6 |
| C[Si](C)(C)c1cccc(NCc2ccccc2)c1 | 0.0 |

C13H13N (±3 kJ/mol)

| isomer | relative enthalpy (kJ/mol) |
| --- | --- |
| CCc1cnccc1-c1ccccc1 | 19.2 |
| CCc1ccncc1-c1ccccc1 | 18.1 |
| Cc1cnccc1Cc1ccccc1 | 17.0 |
| Cc1ccncc1Cc1ccccc1 | 15.9 |
| Cc1ccc(Cc2ccccc2)nc1 | 14.0 |
| CCc1ccc(-c2ccccc2)nc1 | 8.6 |
| Cc1cccc(Cc2ccccc2)n1 | 6.8 |
| CCc1cccc(-c2ccccc2)n1 | 0.0 |

C8H9N (±0.8 kJ/mol)

| isomer | relative enthalpy (kJ/mol) |
| --- | --- |
| C#CC/C=N\CCC#C | 13.4 |
| C#CC/C=N/CCC#C | 0.0 |

C4H9NO3S2 (±1.9 kJ/mol)

| isomer | relative enthalpy (kJ/mol) |
| --- | --- |
| O=[N+]([O-])CSSCCCO | 282.2 |
| CSC/C(=N\O)S(C)(=O)=O | 222.6 |
| CSCNS(=O)(=O)CC=O | 87.9 |
| NS(=O)(=O)[C@@H]1CCSCO1 | 64.4 |
| CS[C@@H](N[S@](C)=O)C(=O)O | 41.1 |
| CS(=O)(=O)CNC(=O)CS | 0.0 |

C11H11F2NO2 (±1.1 kJ/mol)

| isomer | relative enthalpy (kJ/mol) |
| --- | --- |
| N#Cc1ccc([C@@H](O)[C@@H](O)CC(F)F)cc1 | 1.1 |
| N#Cc1ccc([C@@H](O)[C@H](O)CC(F)F)cc1 | 0.0 |

C13H23BrN2O2 (±1.2 kJ/mol)

| isomer | relative enthalpy (kJ/mol) |
| --- | --- |
| CCO[C@@H]1[C@H](Br)[C@@H](CC(=O)[C@@H]2CCNC2)CN1C | 9.5 |
| CCO[C@@H]1[C@@H](Br)[C@H](CC(=O)[C@@H]2CCNC2)CN1C | 8.3 |
| CCO[C@@H]1[C@@H](Br)[C@H](CC(=O)[C@H]2CCNC2)CN1C | 0.3 |
| CCO[C@@H]1[C@@H](Br)[C@@H](CC(=O)[C@H]2CCNC2)CN1C | 0.0 |

C5H6F2O (±0.8 kJ/mol)

| isomer | relative enthalpy (kJ/mol) |
| --- | --- |
| FC(F)/C=C\[C@@H]1CO1 | 8.1 |
| FC(F)/C=C/[C@@H]1CO1 | 0.0 |

C15H23N5O2 (±1.3 kJ/mol)

| isomer | relative enthalpy (kJ/mol) |
| --- | --- |
| CN(C)[C@@]1(NC(=O)c2ccnnc2)CCO[C@@H]2CCCN[C@H]21 | 33.4 |
| CN(C)[C@@]1(NC(=O)c2ccnnc2)CCO[C@H]2CCCN[C@@H]21 | 30.6 |
| CN(C)[C@@]1(NC(=O)c2ccnnc2)CCO[C@H]2CCCN[C@H]21 | 22.5 |
| CN(C)[C@@]1(NC(=O)c2ccnnc2)CCO[C@@H]2CCCN[C@@H]21 | 0.0 |